## Computed proton affinities of CC(=O)NC1COO1 (gas phase, 298.15 K, ±0.5 kcal/mol)

ion formed,atom,proton affinity (kcal/mol)
CC(=[OH+])NC1COO1,O,209.2